# Torsional energies of CCCC(=O)Br, calculated (isolated molecules, the rest relaxed at each angle, atoms numbered as in the SMILES, hydrogens last, ±0.1 kcal/mol)

C1-C2-C3-C4 angle (degrees): torsional energy (kcal/mol)
- -120: 2.6
- -60: 0.4
- 0: 6.6
- 60: 0.4
- 120: 2.6
- 180: 0.0